# Geometry and vibrations (calculated, isolated molecules, Å, at the energy minimum)

## FC(F)[C@H]1CN[C@@H](CCC2CC2)C1, C10H17F2N

30
FC(F)[C@H]1CN[C@@H](CCC2CC2)C1 C10H17F2N
F -1.90 2.84 -3.49
C -0.99 2.68 -2.49
F -0.40 3.90 -2.31
C -1.68 2.26 -1.22
C -2.29 0.86 -1.38
N -1.21 -0.01 -0.91
C -0.76 0.61 0.33
C 0.55 0.03 0.84
C 0.45 -1.44 1.22
C 1.73 -1.97 1.79
C 2.04 -3.44 1.71
C 2.80 -2.45 0.86
C -0.67 2.09 -0.07
H -0.24 1.98 -2.82
H -2.44 3.00 -1.00
H -2.57 0.63 -2.41
H -3.19 0.78 -0.76
H -1.53 -0.96 -0.77
H -1.52 0.51 1.12
H 0.87 0.61 1.71
H 1.31 0.16 0.06
H -0.36 -1.57 1.95
H 0.18 -2.03 0.34
H 2.08 -1.47 2.69
H 2.56 -3.90 2.53
H 1.31 -4.07 1.21
H 2.58 -2.43 -0.20
H 3.83 -2.26 1.11
H 0.34 2.32 -0.42
H -0.88 2.75 0.77

Vibrational wavenumbers, cm⁻¹: 23, 49, 62, 73, 102, 149, 162, 218, 250, 271, 334, 384, 400, 423, 492, 499, 569, 616, 705, 764, 784, 814, 832, 846, 896, 916, 932, 944, 974, 980, 1023, 1038, 1048, 1066, 1074, 1088, 1096, 1114, 1123, 1138, 1152, 1168, 1182, 1203, 1227, 1230, 1247, 1262, 1269, 1283, 1308, 1319, 1335, 1341, 1369, 1395, 1400, 1410, 1430, 1448, 1451, 1473, 1479, 1498, 1502, 1520, 1526, 2924, 2978, 3008, 3023, 3047, 3059, 3076, 3087, 3101, 3103, 3123, 3140, 3144, 3151, 3226, 3239, 3539
Zero-point energy: 165.4 kcal/mol
Entropy at 298.15 K (vibrations below 60 cm^-1 counted as 60): 480.1 J/(mol K)
Rotational constants (GHz): 1.948, 0.279, 0.271

## FC(F)[C@H]1CN[C@H]2CCC[C@H]2C1, C9H15F2N

27
FC(F)[C@H]1CN[C@H]2CCC[C@H]2C1 C9H15F2N
F -1.39 3.53 -0.24
C -1.37 2.49 -1.12
F -2.42 2.69 -1.97
C -1.51 1.18 -0.40
C -1.44 0.02 -1.40
N -0.06 -0.43 -1.50
C 0.29 -1.20 -0.31
C 1.78 -1.48 -0.19
C 1.97 -1.69 1.31
C 1.13 -0.56 1.91
C -0.08 -0.40 0.97
C -0.38 1.06 0.63
H -0.45 2.56 -1.71
H -2.48 1.19 0.10
H -2.11 -0.79 -1.06
H -1.80 0.34 -2.38
H 0.06 -1.00 -2.33
H -0.26 -2.15 -0.29
H 2.34 -0.60 -0.52
H 2.10 -2.33 -0.79
H 3.01 -1.67 1.63
H 1.56 -2.66 1.61
H 0.84 -0.74 2.95
H 1.72 0.36 1.90
H -0.97 -0.84 1.43
H 0.53 1.50 0.22
H -0.62 1.62 1.53

Vibrational wavenumbers, cm⁻¹: 40, 76, 109, 136, 214, 282, 292, 309, 362, 415, 469, 504, 522, 550, 580, 601, 666, 775, 838, 865, 882, 896, 931, 943, 953, 1000, 1027, 1037, 1057, 1079, 1090, 1109, 1128, 1146, 1172, 1182, 1199, 1210, 1227, 1251, 1279, 1293, 1312, 1322, 1330, 1339, 1347, 1350, 1361, 1385, 1395, 1406, 1413, 1445, 1469, 1491, 1495, 1498, 1514, 1518, 2937, 2962, 3035, 3036, 3041, 3045, 3047, 3061, 3091, 3097, 3099, 3100, 3102, 3110, 3536
Zero-point energy: 149.2 kcal/mol
Entropy at 298.15 K (vibrations below 60 cm^-1 counted as 60): 424.7 J/(mol K)
Rotational constants (GHz): 2.054, 0.532, 0.463

## FC(F)[C@H]1CN[C@H]2CCC[C@@H]2C1, C9H15F2N

27
FC(F)[C@H]1CN[C@H]2CCC[C@@H]2C1 C9H15F2N
F 1.32 2.10 -2.92
C 1.43 1.03 -2.08
F 2.69 0.54 -2.24
C 1.22 1.47 -0.65
C -0.19 2.07 -0.47
N -1.29 1.11 -0.45
C -1.02 0.06 0.51
C -2.02 -1.09 0.57
C -1.26 -2.19 1.33
C 0.24 -1.77 1.33
C 0.31 -0.67 0.29
C 1.46 0.32 0.34
H 0.74 0.27 -2.43
H 1.95 2.26 -0.48
H -0.38 2.81 -1.25
H -0.20 2.60 0.49
H -1.44 0.72 -1.37
H -0.97 0.53 1.49
H -2.96 -0.80 1.04
H -2.24 -1.41 -0.45
H -1.63 -2.29 2.35
H -1.39 -3.16 0.86
H 0.91 -2.60 1.12
H 0.52 -1.37 2.31
H 0.26 -1.13 -0.71
H 1.52 0.74 1.34
H 2.42 -0.15 0.13

Vibrational wavenumbers, cm⁻¹: 56, 72, 100, 125, 214, 246, 313, 326, 350, 412, 433, 516, 525, 537, 585, 622, 696, 769, 774, 837, 881, 905, 914, 927, 959, 981, 1002, 1029, 1062, 1097, 1114, 1127, 1132, 1139, 1158, 1174, 1186, 1224, 1236, 1266, 1273, 1284, 1296, 1322, 1328, 1339, 1347, 1348, 1372, 1386, 1396, 1403, 1416, 1457, 1482, 1491, 1495, 1501, 1503, 1522, 2974, 2989, 3028, 3035, 3039, 3040, 3054, 3068, 3091, 3094, 3096, 3108, 3112, 3121, 3503
Zero-point energy: 149.2 kcal/mol
Entropy at 298.15 K (vibrations below 60 cm^-1 counted as 60): 427.2 J/(mol K)
Rotational constants (GHz): 1.772, 0.592, 0.510